Calculated bond dissociation enthalpies of CC(=O)COC(=O)CS (gas phase, 298.15 K, from a machine-learned potential, ±0.02 eV):

bond	radicals formed	bond dissociation enthalpy (eV)
C-O	CC(=O)C[O] + O=[C]CS	4.272
C-H	[CH2]C(=O)COC(=O)CS + hydrogen atom, [H]	4.233
C-H	CC(=O)[CH]OC(=O)CS + hydrogen atom, [H]	3.932
S-H	CC(=O)COC(=O)C[S] + hydrogen atom, [H]	3.811
C-C	CC(=O)CO[C]=O + [CH2]S	3.780
C-C	methyl radical, [CH3] + O=[C]COC(=O)CS	3.728
C-H	CC(=O)COC(=O)[CH]S + hydrogen atom, [H]	3.661
C-O	[CH2]C(C)=O + [O]C(=O)CS	3.574
C-C	acetyl radical, C[C]=O + [CH2]OC(=O)CS	3.561
C-S	[CH2]C(=O)OCC(C)=O + sulfanyl radical, [SH]	3.010